**Computed reaction thermochemistry (isolated molecules, 298.15 K, machine-learned potential, ±4 kJ/mol)**

reaction: reaction enthalpy (kJ/mol) | ΔG (kJ/mol)
- NCc1cccc(S(=O)(=O)NCO)c1 + methane, C = methylamine, CN + Cc1cccc(S(=O)(=O)NCO)c1: 17.5 | 6.8
- NCc1cccc(S(=O)(=O)NCO)c1 + chlorine, ClCl = NC(Cl)c1cccc(S(=O)(=O)NCO)c1 + hydrogen chloride, Cl: -138.0 | -133.1
- NCc1cccc(S(=O)(=O)NCO)c1 + nitric acid, O[N+](=O)[O-] = NCc1cc(S(=O)(=O)NCO)ccc1[N+](=O)[O-] + water, O: -109.8 | -101.7
- NCc1cccc(S(=O)(=O)NCO)c1 + chlorine, ClCl = NCc1cccc(S(=O)(=O)NC(O)Cl)c1 + hydrogen chloride, Cl: -118.6 | -115.4
- C=C(C=C[Si](C)(C)C)c1ccc(C)cc1 + bromine, BrBr = Cc1ccc(C(Br)(C=C[Si](C)(C)C)CBr)cc1: -94.7 | -44.1
- C=C(C=C[Si](C)(C)C)c1ccc(C)cc1 + water, O = C=C(CC(O)[Si](C)(C)C)c1ccc(C)cc1: -13.6 | 34.1
- C=C(C=C[Si](C)(C)C)c1ccc(C)cc1 + 1,3-butadiene, C=CC=C = Cc1ccc(C2(C=C[Si](C)(C)C)CC=CCC2)cc1: -141.6 | -77.1
- C=C(C=C[Si](C)(C)C)c1ccc(C)cc1 + chlorine, ClCl = C=C(C=C[Si](C)(C)C)c1ccc(C)c(Cl)c1 + hydrogen chloride, Cl: -124.7 | -119.8